# Calculated enthalpies of isomers of C12H12O3S (isolated molecules, 298.15 K, ±0.011 eV)

| isomer | ΔH relative to the lowest isomer listed (eV) |
| --- | --- |
| C=C/C=C(\Oc1ccccc1)C(=O)[S@@](C)=O | 0.000 |
| C=C/C=C(/Oc1ccccc1)C(=O)[S@@](C)=O | 0.125 |